**Conformers (calculated, isolated molecules, atoms numbered as in the SMILES, hydrogens last, ±0.1 kcal/mol)**

CC[C@H](O)[Si](C)(C)C

conformer	shape	ΔE (kcal/mol)
1	C1-C2-C3-O4 -64°; C2-C3-O4-H15 62°; C2-C3-Si5-C6 179°	0.00
2	C1-C2-C3-O4 63°; C2-C3-O4-H15 62°; C2-C3-Si5-C6 -43°	0.73
3	C1-C2-C3-O4 -59°; C2-C3-O4-H15 -65°; C2-C3-Si5-C6 -173°	0.75
4	C1-C2-C3-O4 66°; C2-C3-O4-H15 172°; C2-C3-Si5-C6 -167°	1.95

CS(=O)(=O)[C@H]1C(=O)NC(=O)[C@H]1CC(=O)O

conformer	shape	ΔE (kcal/mol)
1	C1-S2-C5-C6 63°; C9-C11-C12-C13 -168°; C11-C12-C13-O14 11°; C12-C13-O15-H24 180°	0.00
2	C1-S2-C5-C6 60°; C9-C11-C12-C13 -75°; C11-C12-C13-O14 -29°; C12-C13-O15-H24 178°	2.06
3	C1-S2-C5-C6 60°; C9-C11-C12-C13 53°; C11-C12-C13-O14 -14°; C12-C13-O15-H24 180°	2.69
4	C1-S2-C5-C6 60°; C9-C11-C12-C13 -65°; C11-C12-C13-O14 145°; C12-C13-O15-H24 -179°	3.78

CS(=O)(=O)[C@H]1C(=O)NC(=O)[C@@H]1CC(=O)O

conformer	shape	ΔE (kcal/mol)
1	C1-S2-C5-C6 69°; C9-C11-C12-C13 -177°; C11-C12-C13-O14 90°; C12-C13-O15-H24 172°	0.00
2	C1-S2-C5-C6 66°; C9-C11-C12-C13 -57°; C11-C12-C13-O14 174°; C12-C13-O15-H24 178°	0.20
3	C1-S2-C5-C6 -39°; C9-C11-C12-C13 -59°; C11-C12-C13-O14 0°; C12-C13-O15-H24 -179°	1.10
4	C1-S2-C5-C6 67°; C9-C11-C12-C13 174°; C11-C12-C13-O14 -95°; C12-C13-O15-H24 -174°	1.31
5	C1-S2-C5-C6 64°; C9-C11-C12-C13 74°; C11-C12-C13-O14 29°; C12-C13-O15-H24 -178°	1.44

CC(=O)C/C=C/C=C/N

conformer	shape	ΔE (kcal/mol)
1	C1-C2-C4-C5 -81°; C2-C4-C5-C6 115°; C5-C6-C7-C8 -179°; C7-C8-N9-H19 -151°	0.00
2	C1-C2-C4-C5 -82°; C2-C4-C5-C6 114°; C5-C6-C7-C8 -179°; C7-C8-N9-H19 152°	0.02
3	C1-C2-C4-C5 167°; C2-C4-C5-C6 -127°; C5-C6-C7-C8 180°; C7-C8-N9-H19 -150°	0.47
4	C1-C2-C4-C5 -68°; C2-C4-C5-C6 -107°; C5-C6-C7-C8 179°; C7-C8-N9-H19 -152°	0.68
5	C1-C2-C4-C5 -78°; C2-C4-C5-C6 -21°; C5-C6-C7-C8 -180°; C7-C8-N9-H19 19°	1.03